# Calculated vibrations (gas phase, harmonic)

## N[C@@H](Cl)C(=O)NCCc1ccccc1, C10H13ClN2O

Harmonic vibrations (cm^-1): 20, 31, 51, 58, 84, 110, 196, 239, 254, 308, 338, 365, 401, 413, 433, 490, 500, 513, 582, 586, 629, 697, 716, 764, 768, 783, 798, 863, 865, 915, 935, 990, 994, 1008, 1019, 1045, 1051, 1100, 1112, 1130, 1173, 1201, 1211, 1231, 1233, 1246, 1288, 1313, 1332, 1362, 1373, 1399, 1447, 1485, 1487, 1492, 1534, 1572, 1631, 1635, 1654, 1766, 3048, 3066, 3102, 3132, 3137, 3166, 3178, 3187, 3196, 3207, 3527, 3619, 3642
Zero-point energy: 582.7 kJ/mol
Entropy at 298.15 K (vibrations below 60 cm^-1 counted as 60): 493.3 J/(mol K)
Rotational constants (GHz): 1.100, 0.348, 0.287

## COc1nc2ncncc2nc1[C@@](O)(C(=O)O)[C@@H]1C[C@@H]1S, C12H12N4O4S

Harmonic vibrations (cm^-1): 25, 33, 42, 68, 83, 102, 130, 138, 150, 176, 189, 192, 237, 266, 269, 286, 325, 355, 363, 380, 401, 451, 479, 492, 498, 521, 550, 583, 602, 628, 654, 675, 684, 708, 727, 743, 786, 798, 837, 839, 845, 882, 939, 950, 963, 971, 999, 1013, 1021, 1047, 1078, 1088, 1123, 1130, 1143, 1178, 1182, 1204, 1212, 1217, 1231, 1249, 1282, 1329, 1337, 1378, 1387, 1395, 1408, 1436, 1440, 1480, 1486, 1490, 1494, 1504, 1522, 1600, 1617, 1639, 1842, 2682, 3067, 3152, 3155, 3174, 3175, 3186, 3197, 3206, 3251, 3597, 3628
Zero-point energy: 638.0 kJ/mol
Entropy at 298.15 K (vibrations below 60 cm^-1 counted as 60): 582.5 J/(mol K)
Rotational constants (GHz): 0.429, 0.222, 0.218